Electron affinities of radicals, calculated (gas phase, 298.15 K, machine-learned potential, ±2 kJ/mol):

radical: anion, electron affinity (kJ/mol)
- O=C(O)[CH]Nc1cccc(-c2ccccc2)c1: O=C(O)[CH-]Nc1cccc(-c2ccccc2)c1, 146
- [CH2]C(=O)NCC=NCOC(C)=O: [CH2-]C(=O)NCC=NCOC(C)=O, 162
- COCOC(=O)N[CH]C(=O)O: COCOC(=O)N[CH-]C(=O)O, 169
- COC(=O)c1cccc(O[CH]C=O)c1: COC(=O)c1cccc(O[CH-]C=O)c1, 204
- CC(C[O])CCC=O: CC(C[O-])CCC=O, 216
- [CH2]C(=O)OCN=CCNC(C)=O: [CH2-]C(=O)OCN=CCNC(C)=O, 222
- CC(CO)C[CH]C=O: CC(CO)C[CH-]C=O, 237
- O=C(O)C[N]c1cccc(-c2ccccc2)c1: O=C(O)C[N-]c1cccc(-c2ccccc2)c1, 252
- CC(=O)[N]CC=NCOC(C)=O: CC(=O)[N-]CC=NCOC(C)=O, 278
- COCOC(=O)[N]CC(=O)O: COCOC(=O)[N-]CC(=O)O, 363
- COCOC(=O)NCC([O])=O: COCOC(=O)NCC(=O)[O-], 393